## Reaction enthalpies from bond strengths (computed, gas phase, 298.15 K, bond dissociation enthalpies in kJ/mol, from a machine-learned potential, ±1.8 kJ/mol)

CCC#N + CCl -> CC(C)C#N + Cl: ΔH -36.2 kJ/mol
  broken: C-H in CCC#N 387.3, C-Cl in CCl 349.7
  formed: C-C in CC(C)C#N 342.1, H-Cl in Cl 431.1

CCC(=O)O + O -> O=C(O)CO + C: ΔH 42.1 kJ/mol
  broken: C-C in CCC(=O)O 362.8, O-H in O 496.4
  formed: C-O in O=C(O)CO 379.1, C-H in C 438.0